Computed geometry (gas phase, Å, at the energy minimum)

43
C14H26N2O
H -0.1974 -2.4795 -3.1409
H 1.7508 -2.3418 -1.1993
H -1.6233 -1.0051 -0.0326
C -2.0512 2.9567 -0.9051
H 0.3754 4.2667 -0.5352
H 1.2717 -0.2239 0.1698
N -1.7789 1.7690 -0.0971
H 3.7835 -2.3539 1.3583
C -1.7430 4.2672 -0.1872
C -0.3060 4.2603 0.3213
C -0.0395 3.0162 1.1642
H -0.0935 5.1604 0.8983
C 1.0489 -3.0951 -0.8238
H -2.4293 4.3789 0.6575
H -3.0924 2.9214 -1.2249
H -1.8393 -2.2606 -2.5062
C 1.7570 -2.4534 1.5858
H -2.3868 1.7649 0.7161
H -1.0421 -3.3107 -0.4467
H 2.3393 -4.1947 0.5036
H 0.8765 -0.8421 2.6627
H 2.9933 -1.3442 0.3727
O -0.2182 0.6608 1.2498
H -1.9135 5.1124 -0.8566
C 1.4513 -3.5610 0.5727
H 0.4996 -0.3228 -2.1173
H 0.2461 1.6726 -0.4870
H -1.4366 2.8857 -1.8082
C -0.3766 -2.5707 -0.8955
C -0.4057 1.7575 0.3941
N 2.9965 -1.7192 1.3127
H -1.2167 0.1344 -2.1696
H 1.0070 2.9603 1.4658
C 0.6131 -1.4625 1.8070
H -0.3008 -2.0074 2.0590
C -0.5149 -0.6364 -1.8629
H 1.1295 -3.9410 -1.5113
H 0.6493 -4.1912 0.9703
C -0.7825 -2.0888 -2.3087
C -0.6008 -1.1124 -0.3965
H -0.6437 3.0358 2.0755
H 1.9164 -2.9464 2.5476
C 0.3273 -0.5166 0.6480

Structure: N[C@@H]1CC[C@@H]2CC[C@@H]2[C@@H](O[C@@H]2CCCCN2)C1